Distorted molecules: calculated positions (Å) and forces (meV/Å, ±9); atoms in the order of the SMILES, hydrogens last

# N#CC[C@H]1C[C@H]1/C=C\F

Energy above the relaxed shape: 3264 meV

atom x y z Fx Fy Fz
N1 0.756 1.488 -2.454 -222 1887 -890
C2 0.804 0.408 -2.092 623 -1862 1262
C3 0.949 -0.905 -1.382 9855 6705 1557
C4 1.024 -0.631 0.112 1447 -7355 674
C5 1.360 0.510 0.892 -229 4924 -3233
C6 -0.014 0.022 0.901 -3569 -3357 4717
C7 -1.268 0.568 0.357 2502 -770 484
C8 -2.469 0.205 0.717 -2262 3510 -3458
F9 -2.868 -0.672 1.524 -230 -2939 3259
H10 0.237 -1.362 -1.742 -7041 -5791 -2646
H11 2.023 -1.277 -1.790 -2628 380 998
H12 1.479 -1.653 0.663 -1476 2465 -1656
H13 1.806 0.425 1.821 1549 179 1117
H14 1.461 1.421 0.163 290 -1153 2098
H15 -0.320 -0.657 2.000 1075 2071 -3326
H16 -1.092 1.130 -0.508 -621 1393 -902
H17 -3.365 0.707 0.284 938 -289 -54

# O=C[C@H]1C(=O)N[C@@H]1C(F)F

Energy above the relaxed shape: 3457 meV

atom x y z Fx Fy Fz
O1 1.952 1.858 0.431 100 48 160
C2 1.656 1.258 -0.572 -289 -21 -153
C3 0.462 0.356 -0.679 660 4041 -2361
C4 0.818 -1.159 -0.727 4865 2452 -9092
O5 1.430 -1.864 -1.477 104 -849 62
N6 0.219 -1.115 0.296 -4528 -16336 13336
C7 -0.270 0.015 0.633 -1690 7245 210
C8 -1.765 0.196 0.613 -229 -64 10
F9 -2.305 -0.476 1.665 -1 -27 13
F10 -2.302 -0.332 -0.513 51 -34 1
H11 2.270 1.328 -1.483 27 -45 -7
H12 -0.174 0.643 -1.516 -37 70 -18
H13 -0.018 -2.204 0.980 894 3589 -2262
H14 0.148 0.507 1.509 12 -34 81
H15 -2.067 1.241 0.682 63 -34 17

# C=C(C)[C@H]1N[C@@H]1[SiH3]

Energy above the relaxed shape: 379 meV

atom x y z Fx Fy Fz
C1 1.712 0.986 1.516 -2452 -2436 -771
C2 0.784 0.022 1.192 609 2546 -512
C3 0.812 -1.374 1.621 3457 -547 683
C4 -0.364 0.334 0.259 -489 -552 2574
N5 -0.390 1.609 -0.407 -65 762 -77
C6 -0.203 0.370 -1.164 1967 -566 -2272
Si7 -1.521 -0.259 -2.273 -365 -97 -1174
H8 2.515 0.736 2.143 964 -183 688
H9 1.577 1.960 1.148 -8 1065 -371
H10 1.719 -1.541 2.293 -1001 167 -874
H11 0.938 -2.048 0.776 -296 -115 -23
H12 0.003 -1.637 2.217 -1773 -560 751
H13 -1.338 -0.058 0.586 398 141 153
H14 -1.350 1.922 -0.514 21 67 78
H15 0.856 0.233 -1.507 -986 264 223
H16 -2.808 0.023 -1.614 -99 -10 114
H17 -1.412 -1.717 -2.578 54 264 216
H18 -1.530 0.443 -3.615 64 -212 592

# C=C[C@H](O/C=C/C(=O)OC)C(F)(F)F

Energy above the relaxed shape: 356 meV

atom x y z Fx Fy Fz
C1 -1.715 1.450 -1.665 668 -467 -122
C2 -0.381 1.480 -1.889 -1849 226 -445
C3 0.647 1.686 -0.837 -500 375 593
O4 0.117 1.709 0.494 285 -555 -804
C5 -0.077 0.516 1.078 -14 -1263 22
C6 0.042 -0.758 0.582 677 3928 -2542
C7 -0.179 -1.859 1.400 -637 -1762 2499
O8 -0.515 -1.788 2.576 224 -345 -786
O9 0.026 -3.033 0.762 -2 428 766
C10 -0.183 -4.171 1.625 -1589 -478 -2449
C11 1.345 3.029 -0.991 708 -283 -600
F12 2.351 3.147 -0.134 -5 76 501
F13 1.900 3.088 -2.211 -94 -80 -308
F14 0.550 4.068 -0.871 -378 215 276
H15 -2.103 1.470 -0.653 32 159 -99
H16 -2.453 1.281 -2.465 656 208 367
H17 -0.028 1.425 -2.911 182 -41 82
H18 1.409 0.927 -0.927 412 -218 131
H19 -0.365 0.665 2.098 -131 -84 400
H20 0.301 -0.893 -0.477 -142 -160 617
H21 0.001 -4.982 0.910 127 -80 633
H22 -1.250 -4.216 1.901 589 102 228
H23 0.460 -4.184 2.453 779 99 1042

# C=C/C=C/c1ccc([N+](=O)[O-])cc1

Energy above the relaxed shape: 667 meV

atom x y z Fx Fy Fz
C1 -1.071 4.148 -2.020 3054 -852 385
C2 0.012 3.335 -1.636 -10857 -1808 1030
C3 -0.386 2.027 -0.989 1613 1137 -581
C4 0.586 1.187 -0.589 -131 -212 102
C5 0.403 -0.114 0.051 45 -13 4
C6 -0.860 -0.653 0.336 24 -11 9
C7 -0.985 -1.890 0.944 -21 14 -4
C8 0.166 -2.595 1.269 -7 -18 14
N9 0.037 -3.904 1.915 -6 11 -25
O10 -1.091 -4.312 2.149 -20 -4 6
O11 1.065 -4.510 2.179 27 -12 12
C12 1.431 -2.099 1.004 -20 29 -9
C13 1.537 -0.858 0.395 14 -27 4
H14 -0.829 5.092 -2.485 -208 143 -71
H15 -2.119 3.909 -1.888 253 -256 119
H16 0.928 3.566 -1.761 6203 1592 -861
H17 -1.429 1.769 -0.849 43 326 -159
H18 1.617 1.486 -0.751 -12 -27 16
H19 -1.755 -0.105 0.084 -11 1 -2
H20 -1.951 -2.314 1.169 15 -1 2
H21 2.301 -2.678 1.271 14 -14 7
H22 2.518 -0.455 0.179 -12 4 2

# Clc1ccc([C@H]2CCCO2)cc1

Energy above the relaxed shape: 4033 meV

atom x y z Fx Fy Fz
Cl1 -3.214 1.335 3.438 -1027 167 841
C2 -2.074 0.654 2.415 2488 -918 -3083
C3 -2.346 -0.658 1.730 747 3419 612
C4 -1.484 -1.079 0.748 2863 1544 2175
C5 -0.137 -0.410 0.642 -7220 88 1695
C6 0.666 -0.937 -0.297 8461 -4190 -3381
C7 0.413 -0.877 -1.822 -5598 -1233 2586
C8 0.889 0.461 -2.180 1895 887 -1889
C9 2.270 0.420 -1.420 787 -3097 -3629
O10 2.171 -0.334 -0.306 -3663 -1421 2834
C11 0.053 0.719 1.274 3360 6825 1681
C12 -0.895 1.443 2.112 -2483 -4780 279
H13 -3.304 -1.036 1.977 -564 -909 -27
H14 -1.422 -2.050 0.368 -949 -1343 -869
H15 1.028 -1.948 0.087 -932 673 -950
H16 -0.799 -0.991 -1.840 2547 423 -501
H17 0.760 -1.760 -2.326 735 73 -262
H18 1.066 0.464 -3.355 -573 798 2474
H19 0.243 1.299 -1.725 924 -1252 -1118
H20 3.136 -0.149 -1.938 -1425 1148 -654
H21 2.646 1.322 -1.225 1174 3931 874
H22 1.114 1.302 1.037 -2788 -1676 767
H23 -0.907 2.275 2.785 1240 847 -458

# CC[C@H]1C(=O)NC(=O)[C@@H]1[Si](C)(C)C

Energy above the relaxed shape: 7060 meV

atom x y z Fx Fy Fz
C1 -0.601 3.070 -0.503 -2046 -7102 1109
C2 0.092 2.448 0.690 -1001 1774 6246
C3 0.716 0.996 0.674 -5803 2567 1651
C4 1.272 0.741 1.983 -3257 -4948 -405
O5 2.142 1.269 2.457 7531 5489 3555
N6 0.720 -0.357 2.645 -2092 -797 -1708
C7 -0.440 -0.855 1.935 16361 18781 -7468
O8 -1.097 -1.573 2.272 -16139 -17765 7748
C9 -0.461 0.055 0.671 -1365 -3353 -2954
Si10 -0.156 -1.232 -0.836 -788 -328 -636
C11 1.518 -2.096 -0.572 -7483 -2434 5032
C12 -1.666 -2.460 -0.961 2102 1916 1805
C13 -0.100 -0.376 -2.545 2783 5734 7027
H14 0.144 2.957 -1.155 2297 753 -3720
H15 -1.511 2.358 -0.841 1981 1605 622
H16 -0.966 3.949 -0.258 -1337 4309 654
H17 0.822 3.234 1.243 -1018 -1746 -1820
H18 -0.720 2.417 1.615 1637 -149 -2065
H19 1.331 1.073 -0.114 2698 -862 -2643
H20 0.932 -0.735 3.558 432 586 -161
H21 -1.536 0.380 0.486 1508 209 352
H22 2.223 -1.449 -0.456 4601 3437 936
H23 1.223 -2.786 0.432 1320 2060 -2037
H24 1.630 -2.827 -1.221 993 -3041 -3532
H25 -2.575 -1.965 -1.161 -1025 579 -86
H26 -1.688 -2.990 -0.040 -504 -188 1180
H27 -1.514 -3.219 -1.625 530 -1739 -2350
H28 0.081 -1.000 -3.257 1212 -3425 -4578
H29 -0.971 0.178 -2.576 -1999 950 -787
H30 0.774 0.568 -2.379 -2126 -2871 -968

# CC(C)(C)[C@](N)(C#N)CC1CCC1

Energy above the relaxed shape: 4473 meV

atom x y z Fx Fy Fz
C1 -0.181 3.134 0.701 456 -2239 3801
C2 0.394 1.944 0.006 6449 128 2739
C3 0.468 2.050 -1.413 -4483 5786 -1242
C4 2.034 1.949 0.414 -1518 -1350 2069
C5 -0.120 0.618 0.441 -953 -1677 816
N6 -1.577 0.698 0.256 -1826 -580 2400
C7 0.177 0.376 1.960 -547 759 -5174
N8 0.276 0.164 3.065 348 -645 3473
C9 0.427 -0.611 -0.399 -2138 -800 5792
C10 -0.095 -1.977 0.211 -558 359 -7978
C11 -1.559 -2.475 -0.119 3789 1355 -7571
C12 -0.952 -3.824 -0.469 -194 -3149 1104
C13 0.512 -3.268 -0.660 -4005 2519 1575
H14 0.393 3.998 0.503 177 991 -217
H15 -1.187 3.149 0.450 -1948 1083 -691
H16 -0.193 2.911 1.905 277 720 -2769
H17 1.004 1.429 -1.923 3371 -3930 -2519
H18 0.727 3.089 -1.824 -90 -1187 1009
H19 -0.559 1.941 -1.724 -539 -172 -843
H20 2.609 1.112 -0.062 -738 556 411
H21 2.487 2.864 0.043 -103 228 451
H22 2.060 1.789 1.603 462 750 -2639
H23 -1.913 1.485 0.979 423 -2824 -1982
H24 -2.045 -0.288 0.466 1166 3116 -243
H25 1.433 -0.706 -0.219 2619 228 137
H26 0.244 -0.502 -1.377 -994 276 -3463
H27 -0.134 -1.986 1.174 1340 -330 6077
H28 -2.260 -2.355 0.577 -3001 256 2599
H29 -1.828 -1.947 -1.235 91 -1162 3141
H30 -1.031 -4.476 0.491 392 807 -1551
H31 -1.352 -4.480 -1.320 301 1129 1167
H32 0.511 -2.893 -1.698 1052 -415 508
H33 1.312 -3.757 -0.170 927 -583 -385